**Computed vibrations of FC(F)(F)O[C@@H]1C=C1CCl, C5H4ClF3O (isolated molecules, harmonic)**

Harmonic vibrations (cm^-1): 26, 48, 80, 138, 157, 229, 328, 384, 437, 447, 559, 610, 657, 690, 758, 765, 805, 880, 928, 990, 1029, 1049, 1118, 1172, 1198, 1210, 1254, 1301, 1325, 1399, 1475, 1832, 3091, 3147, 3156, 3302
Zero-point energy: 54.3 kcal/mol
Entropy at 298.15 K (vibrations below 60 cm^-1 counted as 60): 414.8 J/(mol K)
Rotational constants (GHz): 2.633, 0.523, 0.484